Conformers, calculated (gas phase, atoms numbered as in the SMILES, hydrogens last, ±0.1 kcal/mol):

**N#CC[C@@H]1NC(=O)[C@@H]1CO**

conformer,shape,energy above the lowest (kcal/mol)
1,C2-C3-C4-N5 -65°; C6-C8-C9-O10 -38°; C8-C9-O10-H18 69°,0.00
2,C2-C3-C4-N5 176°; C6-C8-C9-O10 -38°; C8-C9-O10-H18 70°,0.19
3,C2-C3-C4-N5 -66°; C6-C8-C9-O10 -169°; C8-C9-O10-H18 -172°,1.17
4,C2-C3-C4-N5 170°; C6-C8-C9-O10 -49°; C8-C9-O10-H18 169°,1.53
5,C2-C3-C4-N5 -68°; C6-C8-C9-O10 69°; C8-C9-O10-H18 -53°,1.60

18
N#CC[C@@H]1NC(=O)[C@@H]1CO conformer 1, 0.00 kcal/mol
N 0.860 -2.745 -2.597
C 0.685 -1.702 -2.129
C 0.470 -0.418 -1.465
C 0.850 -0.524 0.008
N 0.004 -1.427 0.787
C -0.509 -0.461 1.603
O -1.360 -0.461 2.454
C 0.366 0.620 0.947
C -0.421 1.793 0.394
O -1.643 1.397 -0.206
H 1.085 0.338 -1.955
H -0.574 -0.126 -1.565
H 1.911 -0.753 0.103
H -0.198 -2.409 0.692
H 1.157 0.968 1.610
H -0.600 2.503 1.203
H 0.147 2.309 -0.380
H -2.230 1.097 0.495

18
N#CC[C@@H]1NC(=O)[C@@H]1CO conformer 2, 0.19 kcal/mol
N -2.294 2.380 -0.973
C -1.683 1.422 -1.187
C -0.860 0.236 -1.418
C 0.537 0.444 -0.842
N 1.406 -0.727 -0.941
C 1.590 -0.876 0.405
O 2.178 -1.687 1.071
C 0.703 0.344 0.704
C -0.496 0.030 1.581
O -1.075 -1.230 1.277
H -1.332 -0.627 -0.950
H -0.799 0.062 -2.492
H 0.983 1.345 -1.263
H 1.799 -1.219 -1.726
H 1.269 1.178 1.116
H -1.280 0.771 1.440
H -0.183 0.069 2.626
H -0.464 -1.913 1.571

18
N#CC[C@@H]1NC(=O)[C@@H]1CO conformer 3, 1.17 kcal/mol
N 2.528 -2.818 -0.950
C 2.059 -1.850 -0.525
C 1.401 -0.653 -0.003
C -0.088 -0.911 0.176
N -0.822 -1.125 -1.072
C -1.715 -0.104 -0.878
O -2.659 0.292 -1.505
C -1.016 0.311 0.429
C -0.417 1.692 0.420
O 0.401 1.809 1.576
H 1.847 -0.375 0.951
H 1.568 0.164 -0.704
H -0.239 -1.711 0.900
H -0.827 -1.898 -1.718
H -1.649 0.182 1.305
H 0.168 1.854 -0.491
H -1.228 2.422 0.427
H 0.687 2.720 1.660

18
N#CC[C@@H]1NC(=O)[C@@H]1CO conformer 4, 1.53 kcal/mol
N 3.051 -0.575 1.190
C 1.912 -0.524 1.379
C 0.466 -0.420 1.566
C -0.089 0.773 0.796
N -1.548 0.820 0.745
C -1.638 0.836 -0.625
O -2.562 0.935 -1.382
C -0.109 0.726 -0.763
C 0.411 -0.468 -1.523
O -0.227 -1.639 -1.031
H -0.003 -1.336 1.217
H 0.261 -0.300 2.630
H 0.359 1.694 1.172
H -2.231 1.062 1.444
H 0.309 1.635 -1.196
H 0.175 -0.315 -2.579
H 1.496 -0.541 -1.415
H -0.032 -2.364 -1.626

**N#CC[C@@H]1NC(=O)[C@H]1CO**

conformer,shape,energy above the lowest (kcal/mol)
1,C2-C3-C4-N5 -67°; C6-C8-C9-O10 47°; C8-C9-O10-H18 -75°,0.00
2,C2-C3-C4-N5 170°; C6-C8-C9-O10 46°; C8-C9-O10-H18 -76°,0.03
3,C2-C3-C4-N5 -67°; C6-C8-C9-O10 168°; C8-C9-O10-H18 179°,0.84
4,C2-C3-C4-N5 172°; C6-C8-C9-O10 -67°; C8-C9-O10-H18 53°,0.88
5,C2-C3-C4-N5 170°; C6-C8-C9-O10 54°; C8-C9-O10-H18 -169°,1.09

18
N#CC[C@@H]1NC(=O)[C@H]1CO conformer 1, 0.00 kcal/mol
N 0.999 -3.800 0.968
C 0.952 -2.883 0.266
C 0.857 -1.690 -0.575
C 0.249 -0.531 0.198
N -1.158 -0.724 0.563
C -1.588 0.436 -0.025
O -2.624 1.045 0.013
C -0.199 0.699 -0.631
C 0.375 2.046 -0.245
O 0.242 2.292 1.142
H 1.855 -1.426 -0.925
H 0.239 -1.922 -1.442
H 0.869 -0.252 1.049
H -1.562 -1.240 1.329
H -0.157 0.540 -1.709
H 1.442 2.080 -0.462
H -0.114 2.825 -0.833
H -0.678 2.506 1.318

18
N#CC[C@@H]1NC(=O)[C@H]1CO conformer 2, 0.03 kcal/mol
N -2.091 -2.728 0.828
C -1.241 -2.389 0.122
C -0.168 -1.901 -0.744
C -0.101 -0.381 -0.696
N 1.091 0.178 -1.344
C 1.483 0.896 -0.240
O 2.302 1.761 -0.077
C 0.390 0.254 0.628
C -0.522 1.266 1.290
O -0.933 2.269 0.377
H 0.780 -2.320 -0.408
H -0.347 -2.250 -1.761
H -1.030 0.071 -1.044
H 1.251 0.398 -2.314
H 0.769 -0.472 1.347
H -1.427 0.778 1.644
H -0.010 1.703 2.150
H -0.194 2.867 0.243

18
N#CC[C@@H]1NC(=O)[C@H]1CO conformer 3, 0.84 kcal/mol
N 0.246 3.764 1.426
C 0.484 2.876 0.726
C 0.747 1.709 -0.115
C -0.106 0.527 0.320
N 0.218 -0.007 1.643
C 0.521 -1.269 1.202
O 0.810 -2.289 1.765
C 0.298 -0.849 -0.263
C -0.783 -1.605 -0.987
O -1.031 -0.903 -2.197
H 0.527 1.957 -1.153
H 1.803 1.452 -0.037
H -1.165 0.753 0.190
H 0.054 0.353 2.569
H 1.212 -0.821 -0.853
H -0.449 -2.626 -1.177
H -1.684 -1.648 -0.367
H -1.702 -1.374 -2.693

18
N#CC[C@@H]1NC(=O)[C@H]1CO conformer 4, 0.88 kcal/mol
N 1.876 0.148 -3.038
C 0.805 0.188 -2.604
C -0.526 0.208 -2.000
C -0.486 -0.433 -0.620
N -1.736 -0.291 0.136
C -1.140 0.316 1.214
O -1.529 0.595 2.318
C 0.216 0.372 0.503
C 1.300 -0.318 1.310
O 1.561 0.400 2.494
H -1.217 -0.326 -2.652
H -0.870 1.239 -1.918
H -0.136 -1.464 -0.685
H -2.587 -0.828 0.100
H 0.525 1.374 0.212
H 0.991 -1.348 1.529
H 2.231 -0.358 0.748
H 0.722 0.525 2.951

**C#CC/C=C/[C@@H](OC=C)c1ccc(C)cc1**

conformer,shape,energy above the lowest (kcal/mol)
1,C2-C3-C4-C5 -1°; C4-C5-C6-O7 123°; C5-C6-O7-C8 -165°; C6-O7-C8-C9 -3°; C5-C6-C10-C11 89°,0.00
2,C2-C3-C4-C5 124°; C4-C5-C6-O7 122°; C5-C6-O7-C8 -164°; C6-O7-C8-C9 -4°; C5-C6-C10-C11 90°,0.50
3,C2-C3-C4-C5 2°; C4-C5-C6-O7 -4°; C5-C6-O7-C8 -82°; C6-O7-C8-C9 8°; C5-C6-C10-C11 121°,0.53
4,C2-C3-C4-C5 122°; C4-C5-C6-O7 -7°; C5-C6-O7-C8 -81°; C6-O7-C8-C9 7°; C5-C6-C10-C11 127°,1.13
5,C2-C3-C4-C5 127°; C4-C5-C6-O7 134°; C5-C6-O7-C8 -76°; C6-O7-C8-C9 1°; C5-C6-C10-C11 -82°,1.19

**C#CC/C=C\[C@@H](OC=C)c1ccc(C)cc1**

conformer,shape,energy above the lowest (kcal/mol)
1,C2-C3-C4-C5 101°; C4-C5-C6-O7 127°; C5-C6-O7-C8 -164°; C6-O7-C8-C9 -4°; C5-C6-C10-C11 -96°,0.00
2,C2-C3-C4-C5 -130°; C4-C5-C6-O7 138°; C5-C6-O7-C8 -165°; C6-O7-C8-C9 -4°; C5-C6-C10-C11 -85°,0.46
3,C2-C3-C4-C5 -70°; C4-C5-C6-O7 164°; C5-C6-O7-C8 -73°; C6-O7-C8-C9 0°; C5-C6-C10-C11 -59°,0.61
4,C2-C3-C4-C5 -114°; C4-C5-C6-O7 142°; C5-C6-O7-C8 -74°; C6-O7-C8-C9 1°; C5-C6-C10-C11 105°,0.70
5,C2-C3-C4-C5 -89°; C4-C5-C6-O7 155°; C5-C6-O7-C8 -73°; C6-O7-C8-C9 0°; C5-C6-C10-C11 120°,0.78

**N[C@H]1CC[C@H](F)CC1**

conformer,shape,energy above the lowest (kcal/mol)
1,H9-N1-C2-C3 180°; N1 on C2 equatorial; F6 on C5 equatorial,0.00
2,H9-N1-C2-C3 178°; N1 on C2 axial; F6 on C5 axial,0.03
3,H9-N1-C2-C3 -66°; N1 on C2 axial; F6 on C5 axial,1.57

**CCc1cc(CNCN)c(OCOC)[nH]1**

conformer,shape,energy above the lowest (kcal/mol)
1,C1-C2-C3-C4 -114°; C4-C5-C6-N7 79°; C5-C6-N7-C8 61°; C6-N7-C8-N9 -179°; N7-C8-N9-H27 176°; hydrogen bond N15-H···O13 2.25 Å,0.00
2,C1-C2-C3-C4 5°; C4-C5-C6-N7 -96°; C5-C6-N7-C8 58°; C6-N7-C8-N9 -179°; N7-C8-N9-H27 176°; hydrogen bond N15-H···O13 2.23 Å,0.25
3,C1-C2-C3-C4 -111°; C4-C5-C6-N7 57°; C5-C6-N7-C8 179°; C6-N7-C8-N9 -65°; N7-C8-N9-H27 80°; hydrogen bond N15-H···O13 2.26 Å,0.60
4,C1-C2-C3-C4 119°; C4-C5-C6-N7 55°; C5-C6-N7-C8 179°; C6-N7-C8-N9 -65°; N7-C8-N9-H27 79°; hydrogen bond N15-H···O13 2.25 Å,0.62
5,C1-C2-C3-C4 108°; C4-C5-C6-N7 89°; C5-C6-N7-C8 -176°; C6-N7-C8-N9 65°; N7-C8-N9-H27 159°,1.06